**Computed bonds broken and formed (isolated molecules, 298.15 K, bond dissociation enthalpies in kJ/mol, ±1.9 kJ/mol)**

C=CC(C)N=[N+]=[N-] + C → CC(C)N=[N+]=[N-] + C=C: ΔH 18.4 kJ/mol
  broken: C-C in C=CC(C)N=[N+]=[N-] 383.7, C-H in C 438.0
  formed: C-C in CC(C)N=[N+]=[N-] 341.2, C-H in C=C 462.1